Geometry (computed, gas phase, Å, at the energy minimum)

27
C13H11FN2
C -3.828 -0.444 0.594
C 2.275 0.480 -2.710
C 1.677 0.130 -0.390
C -4.418 -0.648 -0.582
C 1.311 0.322 -1.724
H 5.061 0.279 -0.784
C -1.552 0.257 1.251
F 4.546 0.613 -3.287
H 0.261 0.345 -1.976
H -3.966 -1.152 1.403
H -5.047 -1.510 -0.751
H 3.339 -0.006 0.973
H 1.847 -1.042 2.130
H 2.009 0.620 -3.747
H -2.873 1.381 0.024
C -0.185 -0.740 2.751
C -2.934 0.726 0.889
C 0.878 -0.646 1.869
C 4.010 0.276 -1.030
H -3.333 1.284 1.738
N -0.599 0.398 0.331
N -1.406 -0.289 2.464
C 3.608 0.454 -2.341
C 0.629 -0.044 0.638
H -0.058 -1.197 3.725
C 3.033 0.111 -0.056
H -4.285 0.044 -1.403

Structure: C=CCc1nccc(-c2ccc(F)cc2)n1

21
C8H12O
C -0.090 -0.450 -0.243
C -0.433 0.713 0.636
H -1.285 1.487 2.402
H 1.951 -1.070 -2.509
H 0.825 -2.299 -1.907
H -0.107 2.810 0.956
C 1.392 -0.907 -0.319
H 2.068 -0.058 -0.226
H 1.094 2.041 -0.090
C -0.051 -0.297 -1.785
H 0.259 0.704 -2.078
O -2.198 -0.666 3.449
H -0.947 -0.571 -2.337
C 1.151 -1.266 -1.800
H -0.511 2.378 -0.708
H -0.702 -1.317 -0.003
H -1.448 -1.570 1.827
H 1.705 -1.691 0.367
C 0.038 2.063 0.180
C -1.099 0.604 1.802
C -1.613 -0.636 2.385

Structure: C/C(=C/C=O)C1CCC1

21
C8H12O
H 0.107 0.758 -1.980
H -2.064 -0.179 -2.760
H 0.479 0.278 2.889
H -1.087 -0.027 2.137
C 0.010 -0.321 -1.863
H -2.016 0.436 -0.340
H -1.510 -1.815 -2.358
C 0.498 0.084 0.718
C -0.021 -0.252 2.085
C -1.453 -0.764 -2.079
H 1.759 1.168 -0.575
O 3.012 2.616 1.141
H 0.792 -0.816 -2.434
H 0.097 -1.758 -0.240
C 2.151 1.811 1.439
C -0.150 -0.700 -0.376
C -1.687 -0.578 -0.565
H 0.083 -1.324 2.263
H 1.875 1.676 2.496
C 1.450 0.996 0.448
H -2.325 -1.290 -0.047

Structure: C/C(=C\C=O)C1CCC1

42
C14H23N4P
C 1.737 -3.076 -1.773
H 0.433 1.708 4.828
H -1.516 0.470 -3.145
H 0.348 -0.203 3.244
H 0.814 2.639 -0.794
C -0.524 -2.190 -1.497
H 2.301 0.014 1.627
P -1.431 1.652 -0.974
N -2.403 -3.529 -2.225
H 2.636 2.696 4.113
H -1.077 0.804 3.019
H 2.209 1.151 0.286
C -3.225 -2.641 -1.669
H 0.003 3.061 -2.299
C -2.141 1.179 -2.602
H -0.454 -4.049 -2.587
H -3.477 -0.792 -0.607
H 2.597 0.949 3.931
H 0.747 1.459 -2.120
C -1.091 -3.303 -2.132
C -0.895 -0.005 -0.300
C 0.392 0.961 1.454
N 2.558 2.005 2.154
H 0.250 2.847 3.502
C 1.919 0.994 1.326
C 0.660 1.870 3.773
C -1.408 -1.242 -0.951
N 0.846 -1.985 -1.439
H 2.755 -2.764 -1.559
H 1.675 -3.307 -2.836
H 2.308 2.927 1.816
H -4.284 -2.851 -1.738
C 0.201 2.247 -1.602
H -3.137 0.762 -2.490
H 1.102 -1.491 -0.597
H -2.224 2.099 -3.182
C -2.770 -1.491 -1.035
H 1.523 -3.991 -1.210
N -0.115 -0.168 0.701
H -0.017 1.919 1.107
C 2.170 1.883 3.557
C 0.010 0.786 2.921

Structure: CNc1cnccc1/C(=N/[C@H]1CCCNC1)P(C)C